**Bonds broken and formed, computed (isolated molecules, 298.15 K, bond dissociation enthalpies in kJ/mol, ±2 kJ/mol)**

CCCNC + S → CNCCS + C: ΔH -0.4 kJ/mol
  broken: C-C in CCCNC 374.1, S-H in S 380.5
  formed: C-S in CNCCS 317.0, C-H in C 438.0

CCCNCBr + BrBr → Br + BrCCCNCBr: ΔH -44.4 kJ/mol
  broken: H-C in CCCNCBr 421.8, Br-Br in BrBr 192.5
  formed: H-Br in Br 364.7, C-Br in BrCCCNCBr 294.0

CCCNCC(=O)OC + Cl → CCCl + CNCC(=O)OC: ΔH 29.3 kJ/mol
  broken: C-C in CCCNCC(=O)OC 341.2, Cl-H in Cl 431.1
  formed: C-Cl in CCCl 354.2, C-H in CNCC(=O)OC 388.8

CCCNCC(F)(F)F + [H][H] → C + CCNCC(F)(F)F: ΔH -53.3 kJ/mol
  broken: C-C in CCCNCC(F)(F)F 375.0, H-H in [H][H] 435.4
  formed: C-H in C 438.0, C-H in CCNCC(F)(F)F 425.7

CCCNCC(N)=O + O → NC(=O)CO + CCCN: ΔH 34.4 kJ/mol
  broken: C-N in CCCNCC(N)=O 339.6, O-H in O 496.4
  formed: C-O in NC(=O)CO 385.9, N-H in CCCN 415.7

CCCNCCC + BrBr → CCCNCCBr + CBr: ΔH -27.9 kJ/mol
  broken: C-C in CCCNCCC 373.3, Br-Br in BrBr 192.5
  formed: C-Br in CCCNCCBr 300.2, C-Br in CBr 293.5

CCCNCN + ClCl → Cl + CCC(Cl)NCN: ΔH -154.8 kJ/mol
  broken: H-C in CCCNCN 381.6, Cl-Cl in ClCl 242.0
  formed: H-Cl in Cl 431.1, C-Cl in CCC(Cl)NCN 347.3